## Calculated electron affinities of radicals (isolated molecules, 298.15 K, machine-learned potential, ±3 kJ/mol)

radical: anion, electron affinity (kJ/mol)
- [NH]Cc1cccc(NC(=O)CC2CC2)c1: [NH-]Cc1cccc(NC(=O)CC2CC2)c1, 110
- NCc1cccc(NC(=O)[CH]C2CC2)c1: NCc1cccc(NC(=O)[CH-]C2CC2)c1, 172
- NCc1cccc([N]C(=O)CC2CC2)c1: NCc1cccc([N-]C(=O)CC2CC2)c1, 267